Conformers (computed, gas phase, atoms numbered as in the SMILES, hydrogens last, machine-learned potential, ±0.004 eV)

Cc1ccc(CSCCC(=O)O)cc1

conformer  shape                                                                                         ΔE (eV)
1          C4-C5-C6-S7 71°; C5-C6-S7-C8 59°; C6-S7-C8-C9 102°; S7-C8-C9-C10 -71°; C8-C9-C10-O11 -23°     0.000
2          C4-C5-C6-S7 127°; C5-C6-S7-C8 -54°; C6-S7-C8-C9 -58°; S7-C8-C9-C10 -49°; C8-C9-C10-O11 119°   0.010
3          C4-C5-C6-S7 118°; C5-C6-S7-C8 -52°; C6-S7-C8-C9 -66°; S7-C8-C9-C10 -176°; C8-C9-C10-O11 5°    0.014
4          C4-C5-C6-S7 118°; C5-C6-S7-C8 -54°; C6-S7-C8-C9 -67°; S7-C8-C9-C10 -64°; C8-C9-C10-O11 -42°   0.020
5          C4-C5-C6-S7 108°; C5-C6-S7-C8 -55°; C6-S7-C8-C9 -69°; S7-C8-C9-C10 174°; C8-C9-C10-O11 -111°  0.038

C=CCCC(O)(O)CCO

conformer  shape                                                                                                                         ΔE (eV)
1          C1-C2-C3-C4 117°; C2-C3-C4-C5 175°; C3-C4-C5-O6 -58°; C4-C5-O6-H18 -161°; C4-C5-O7-H19 -72°; hydrogen bond O6-H···O10 1.91 Å  0.000
2          C1-C2-C3-C4 9°; C2-C3-C4-C5 82°; C3-C4-C5-O6 -69°; C4-C5-O6-H18 53°; C4-C5-O7-H19 164°; hydrogen bond O7-H···O10 1.92 Å       0.039
3          C1-C2-C3-C4 -133°; C2-C3-C4-C5 58°; C3-C4-C5-O6 167°; C4-C5-O6-H18 70°; C4-C5-O7-H19 162°; hydrogen bond O7-H···O10 1.91 Å    0.061
4          C1-C2-C3-C4 117°; C2-C3-C4-C5 175°; C3-C4-C5-O6 180°; C4-C5-O6-H18 59°; C4-C5-O7-H19 178°; hydrogen bond O10-H···O6 1.99 Å    0.064
5          C1-C2-C3-C4 -12°; C2-C3-C4-C5 -81°; C3-C4-C5-O6 -54°; C4-C5-O6-H18 178°; C4-C5-O7-H19 -46°; hydrogen bond O10-H···O7 1.98 Å   0.082

C=C[C@@H](Nc1cc[nH]c1)S(C)(=O)=O

conformer  shape                                                                                                       ΔE (eV)
1          C1-C2-C3-N4 9°; C2-C3-N4-C5 -161°; C3-N4-C5-C6 54°; C2-C3-S10-C11 162°                                      0.000
2          C1-C2-C3-N4 159°; C2-C3-N4-C5 -70°; C3-N4-C5-C6 -174°; C2-C3-S10-C11 -50°; hydrogen bond N4-H···O12 2.26 Å  0.040
3          C1-C2-C3-N4 140°; C2-C3-N4-C5 -70°; C3-N4-C5-C6 177°; C2-C3-S10-C11 174°                                    0.068
4          C1-C2-C3-N4 19°; C2-C3-N4-C5 76°; C3-N4-C5-C6 110°; C2-C3-S10-C11 -59°                                      0.074
5          C1-C2-C3-N4 157°; C2-C3-N4-C5 -63°; C3-N4-C5-C6 -18°; C2-C3-S10-C11 -52°                                    0.087

CC(=O)O[C@@H](NC(=O)c1ccccc1)C(=O)O

conformer  shape                                                                                                                       ΔE (eV)
1          C1-C2-O4-C5 -165°; C2-O4-C5-N6 153°; O4-C5-N6-C7 -81°; C5-N6-C7-O8 2°; N6-C7-C9-C10 -17°; hydrogen bond O17-H···O3 1.79 Å   0.000
2          C1-C2-O4-C5 180°; C2-O4-C5-N6 69°; O4-C5-N6-C7 51°; C5-N6-C7-O8 20°; N6-C7-C9-C10 31°; hydrogen bond O17-H···O8 1.66 Å      0.093
3          C1-C2-O4-C5 171°; C2-O4-C5-N6 166°; O4-C5-N6-C7 -160°; C5-N6-C7-O8 -6°; N6-C7-C9-C10 159°; hydrogen bond O17-H···O8 1.78 Å  0.106
4          C1-C2-O4-C5 170°; C2-O4-C5-N6 166°; O4-C5-N6-C7 -160°; C5-N6-C7-O8 -8°; N6-C7-C9-C10 19°; hydrogen bond O17-H···O8 1.77 Å   0.125
5          C1-C2-O4-C5 179°; C2-O4-C5-N6 70°; O4-C5-N6-C7 74°; C5-N6-C7-O8 8°; N6-C7-C9-C10 159°                                       0.148

O=C(/C=C/Br)OCO

conformer  shape                                                                                                   ΔE (eV)
1          O1-C2-C3-C4 1°; O1-C2-O6-C7 -1°; C2-O6-C7-O8 68°; O6-C7-O8-H13 -74°; hydrogen bond O8-H···O1 2.22 Å     0.000
2          O1-C2-C3-C4 -177°; O1-C2-O6-C7 -1°; C2-O6-C7-O8 68°; O6-C7-O8-H13 -74°; hydrogen bond O8-H···O1 2.22 Å  0.012
3          O1-C2-C3-C4 -1°; O1-C2-O6-C7 0°; C2-O6-C7-O8 -179°; O6-C7-O8-H13 -70°                                   0.155
4          O1-C2-C3-C4 176°; O1-C2-O6-C7 -1°; C2-O6-C7-O8 180°; O6-C7-O8-H13 -73°                                  0.168

NC(=O)[SiH2]COC(F)(F)F

conformer  shape                                                                                           ΔE (eV)
1          H11-N1-C2-O3 -5°; N1-C2-Si4-C5 -129°; C2-Si4-C5-O6 68°; Si4-C5-O6-C7 -177°; C5-O6-C7-F8 60°     0.000
2          H11-N1-C2-O3 180°; N1-C2-Si4-C5 -180°; C2-Si4-C5-O6 180°; Si4-C5-O6-C7 180°; C5-O6-C7-F8 180°   0.028
3          H11-N1-C2-O3 -170°; N1-C2-Si4-C5 -137°; C2-Si4-C5-O6 95°; Si4-C5-O6-C7 -75°; C5-O6-C7-F8 -179°  0.046
4          H11-N1-C2-O3 173°; N1-C2-Si4-C5 131°; C2-Si4-C5-O6 -69°; Si4-C5-O6-C7 -109°; C5-O6-C7-F8 -63°   0.058
5          H11-N1-C2-O3 -179°; N1-C2-Si4-C5 -173°; C2-Si4-C5-O6 174°; Si4-C5-O6-C7 102°; C5-O6-C7-F8 62°   0.084